**Enthalpies of isomers of C18H25FOS (calculated, gas phase, 298.15 K, ±1.3 kJ/mol)**

{"isomer": "Fc1cccc(OCCS[C@]23CCCCC[C@@H]2CCC3)c1", "delta_h_relative_to_the_lowest_isomer_listed_kj_per_mol": 4.2}
{"isomer": "Fc1cccc(OCCS[C@]23CCCCC[C@H]2CCC3)c1", "delta_h_relative_to_the_lowest_isomer_listed_kj_per_mol": 0.0}